A relaxed molecule, calculated positions (Å). Atoms in the order of the SMILES, hydrogens last

atom,x (Å),y (Å),z (Å)
O1,-1.211,3.106,-2.483
N2,-1.852,3.326,-1.471
O3,-2.740,4.147,-1.333
C4,-1.513,2.503,-0.284
N5,-1.255,3.186,0.807
C6,-0.931,2.420,1.857
C7,-0.902,1.039,1.783
C8,-1.216,0.448,0.559
C9,-1.168,-1.035,0.347
C10,0.224,-1.464,-0.065
C11,1.000,-2.260,0.774
C12,2.286,-2.636,0.400
C13,2.807,-2.214,-0.816
C14,2.039,-1.416,-1.657
C15,0.754,-1.041,-1.285
N16,-1.519,1.205,-0.503
H17,-0.694,2.943,2.774
H18,-0.640,0.438,2.640
H19,-1.453,-1.548,1.265
H20,-1.886,-1.289,-0.432
H21,0.593,-2.595,1.720
H22,2.876,-3.260,1.057
H23,3.806,-2.506,-1.109
H24,2.439,-1.086,-2.605
H25,0.159,-0.414,-1.936

Bonds of each atom but hydrogen, with their lengths:
O1: N2 1.218
N2: O1 1.218, O3 1.217, C4 1.484
O3: N2 1.217
C4: N2 1.484, N5 1.313, N16 1.316
N5: C4 1.313, C6 1.339
C6: N5 1.339, C7 1.383, H17 1.082
C7: C6 1.383, C8 1.395, H18 1.079
C8: C7 1.395, C9 1.499, N16 1.339
C9: C8 1.499, C10 1.514, H19 1.090, H20 1.089
C10: C9 1.514, C11 1.393, C15 1.396
C11: C10 1.393, C12 1.391, H21 1.083
C12: C11 1.391, C13 1.389, H22 1.081
C13: C12 1.389, C14 1.391, H23 1.081
C14: C13 1.391, C15 1.389, H24 1.081
C15: C10 1.396, C14 1.389, H25 1.082
N16: C4 1.316, C8 1.339

Double bond: O1=N2
Aromatic bonds: C4:N5, C4:N16, N5:C6, C6:C7, C7:C8, C8:N16, C10:C11, C10:C15, C11:C12, C12:C13, C13:C14, C14:C15

SMILES: O=[N+]([O-])c1nccc(Cc2ccccc2)n1